**Bond dissociation enthalpies, calculated (isolated molecules, 298.15 K, ±0.03 eV)**

COC(=O)c1cccc(C(=O)CC=O)c1:

{"bond": "C-H", "radicals_formed": "COC(=O)c1[c]ccc(C(=O)CC=O)c1 + [H] (hydrogen atom)", "bond_dissociation_enthalpy_ev": 4.944}
{"bond": "C-H", "radicals_formed": "COC(=O)c1c[c]cc(C(=O)CC=O)c1 + [H] (hydrogen atom)", "bond_dissociation_enthalpy_ev": 4.909}
{"bond": "C-H", "radicals_formed": "COC(=O)c1[c]c(C(=O)CC=O)ccc1 + [H] (hydrogen atom)", "bond_dissociation_enthalpy_ev": 4.904}
{"bond": "C-H", "radicals_formed": "COC(=O)c1cc[c]c(C(=O)CC=O)c1 + [H] (hydrogen atom)", "bond_dissociation_enthalpy_ev": 4.884}
{"bond": "C-C", "radicals_formed": "CO[C]=O + O=CCC(=O)c1c[c]ccc1", "bond_dissociation_enthalpy_ev": 4.664}
{"bond": "C-O", "radicals_formed": "C[O] (methoxy radical) + O=[C]c1cccc(C(=O)CC=O)c1", "bond_dissociation_enthalpy_ev": 4.395}
{"bond": "C-H", "radicals_formed": "[CH2]OC(=O)c1cccc(C(=O)CC=O)c1 + [H] (hydrogen atom)", "bond_dissociation_enthalpy_ev": 4.311}
{"bond": "C-C", "radicals_formed": "COC(=O)c1c[c]ccc1 + O=[C]CC=O", "bond_dissociation_enthalpy_ev": 4.279}
{"bond": "C-H", "radicals_formed": "COC(=O)c1cccc(C(=O)[CH]C=O)c1 + [H] (hydrogen atom)", "bond_dissociation_enthalpy_ev": 3.896}
{"bond": "C-H", "radicals_formed": "COC(=O)c1cccc(C(=O)C[C]=O)c1 + [H] (hydrogen atom)", "bond_dissociation_enthalpy_ev": 3.881}
{"bond": "C-O", "radicals_formed": "[CH3] (methyl radical) + [O]C(=O)c1cccc(C(=O)CC=O)c1", "bond_dissociation_enthalpy_ev": 3.844}
{"bond": "C-C", "radicals_formed": "[CH2]C(=O)c1cccc(C(=O)OC)c1 + [CH]=O (formyl radical)", "bond_dissociation_enthalpy_ev": 3.293}
{"bond": "C-C", "radicals_formed": "COC(=O)c1cccc([C]=O)c1 + [CH2]C=O", "bond_dissociation_enthalpy_ev": 3.289}

COC(=O)c1cccc(C(=O)CCl)c1:

{"bond": "C-H", "radicals_formed": "COC(=O)c1[c]ccc(C(=O)CCl)c1 + [H] (hydrogen atom)", "bond_dissociation_enthalpy_ev": 4.940}
{"bond": "C-H", "radicals_formed": "COC(=O)c1c[c]cc(C(=O)CCl)c1 + [H] (hydrogen atom)", "bond_dissociation_enthalpy_ev": 4.908}
{"bond": "C-H", "radicals_formed": "COC(=O)c1[c]c(C(=O)CCl)ccc1 + [H] (hydrogen atom)", "bond_dissociation_enthalpy_ev": 4.901}
{"bond": "C-H", "radicals_formed": "COC(=O)c1cc[c]c(C(=O)CCl)c1 + [H] (hydrogen atom)", "bond_dissociation_enthalpy_ev": 4.880}
{"bond": "C-C", "radicals_formed": "CO[C]=O + O=C(CCl)c1c[c]ccc1", "bond_dissociation_enthalpy_ev": 4.673}
{"bond": "C-O", "radicals_formed": "C[O] (methoxy radical) + O=[C]c1cccc(C(=O)CCl)c1", "bond_dissociation_enthalpy_ev": 4.388}
{"bond": "C-H", "radicals_formed": "[CH2]OC(=O)c1cccc(C(=O)CCl)c1 + [H] (hydrogen atom)", "bond_dissociation_enthalpy_ev": 4.311}
{"bond": "C-C", "radicals_formed": "COC(=O)c1c[c]ccc1 + O=[C]CCl", "bond_dissociation_enthalpy_ev": 4.225}
{"bond": "C-H", "radicals_formed": "COC(=O)c1cccc(C(=O)[CH]Cl)c1 + [H] (hydrogen atom)", "bond_dissociation_enthalpy_ev": 3.905}
{"bond": "C-O", "radicals_formed": "[CH3] (methyl radical) + [O]C(=O)c1cccc(C(=O)CCl)c1", "bond_dissociation_enthalpy_ev": 3.833}
{"bond": "C-C", "radicals_formed": "COC(=O)c1cccc([C]=O)c1 + [CH2]Cl", "bond_dissociation_enthalpy_ev": 3.456}
{"bond": "C-Cl", "radicals_formed": "[CH2]C(=O)c1cccc(C(=O)OC)c1 + [Cl] (chlorine atom)", "bond_dissociation_enthalpy_ev": 3.258}